Conformers, computed (isolated molecules, atoms numbered as in the SMILES, hydrogens last, machine-learned potential, ±0.004 eV):

**CN(/C=C\F)CN**

conformer  shape                                                 relative energy (eV)
1          C1-N2-C3-C4 -10°; C1-N2-C6-N7 -67°; N2-C6-N7-H15 62°  0.000
2          C1-N2-C3-C4 -147°; C1-N2-C6-N7 67°; N2-C6-N7-H15 88°  0.015
3          C1-N2-C3-C4 12°; C1-N2-C6-N7 63°; N2-C6-N7-H15 74°    0.064
4          C1-N2-C3-C4 25°; C1-N2-C6-N7 70°; N2-C6-N7-H15 166°   0.093
5          C1-N2-C3-C4 145°; C1-N2-C6-N7 62°; N2-C6-N7-H15 52°   0.095

**CN(/C=C/F)COc1ccccc1**

conformer  shape                                                                    relative energy (eV)
1          C1-N2-C3-C4 -7°; C1-N2-C6-O7 -67°; N2-C6-O7-C8 178°; C6-O7-C8-C9 2°      0.000
2          C1-N2-C3-C4 -134°; C1-N2-C6-O7 69°; N2-C6-O7-C8 -177°; C6-O7-C8-C9 178°  0.034
3          C1-N2-C3-C4 6°; C1-N2-C6-O7 64°; N2-C6-O7-C8 80°; C6-O7-C8-C9 63°        0.037
4          C1-N2-C3-C4 -6°; C1-N2-C6-O7 66°; N2-C6-O7-C8 76°; C6-O7-C8-C9 172°      0.039

**CN(/C=C\F)COc1ccccc1**

conformer  shape                                                                    relative energy (eV)
1          C1-N2-C3-C4 20°; C1-N2-C6-O7 68°; N2-C6-O7-C8 -177°; C6-O7-C8-C9 -3°     0.000
2          C1-N2-C3-C4 -151°; C1-N2-C6-O7 68°; N2-C6-O7-C8 -179°; C6-O7-C8-C9 180°  0.023
3          C1-N2-C3-C4 6°; C1-N2-C6-O7 87°; N2-C6-O7-C8 -65°; C6-O7-C8-C9 -69°      0.042
4          C1-N2-C3-C4 -11°; C1-N2-C6-O7 66°; N2-C6-O7-C8 74°; C6-O7-C8-C9 -5°      0.045

**CN(/C=C\F)C[Si](C)(C)C**

conformer  shape                                                    relative energy (eV)
1          C1-N2-C3-C4 -162°; C1-N2-C6-Si7 -109°; N2-C6-Si7-C8 61°  0.000
2          C1-N2-C3-C4 -19°; C1-N2-C6-Si7 108°; N2-C6-Si7-C8 61°    0.031

**CN(/C=C\F)Cc1ccc(F)cc1**

conformer  shape                                                  relative energy (eV)
1          C1-N2-C3-C4 -167°; C1-N2-C6-C7 65°; N2-C6-C7-C8 85°    0.000
2          C1-N2-C3-C4 -146°; C1-N2-C6-C7 -61°; N2-C6-C7-C8 125°  0.015
3          C1-N2-C3-C4 -9°; C1-N2-C6-C7 -61°; N2-C6-C7-C8 -40°    0.017

**CN(/C=C/F)Cc1ccc([N+](=O)[O-])cc1**

conformer  shape                                                                      relative energy (eV)
1          C1-N2-C3-C4 -6°; C1-N2-C6-C7 67°; N2-C6-C7-C8 45°; C9-C10-N11-O12 0°       0.000
2          C1-N2-C3-C4 -3°; C1-N2-C6-C7 -61°; N2-C6-C7-C8 101°; C9-C10-N11-O12 1°     0.012
3          C1-N2-C3-C4 7°; C1-N2-C6-C7 -166°; N2-C6-C7-C8 -128°; C9-C10-N11-O12 1°    0.024
4          C1-N2-C3-C4 141°; C1-N2-C6-C7 154°; N2-C6-C7-C8 150°; C9-C10-N11-O12 178°  0.030